**Vibrations of NC(=O)/C=C\CCc1ccccc1, C11H13NO (calculated, gas phase, harmonic)**

Harmonic vibrations (cm^-1): 40, 53, 61, 77, 126, 176, 229, 292, 342, 360, 387, 412, 443, 501, 519, 557, 578, 624, 629, 714, 736, 770, 780, 802, 841, 864, 903, 925, 960, 990, 1007, 1008, 1019, 1029, 1050, 1054, 1099, 1113, 1171, 1181, 1200, 1224, 1240, 1274, 1329, 1346, 1362, 1366, 1377, 1442, 1487, 1494, 1497, 1533, 1622, 1630, 1652, 1689, 1753, 3037, 3043, 3090, 3106, 3133, 3171, 3179, 3188, 3189, 3198, 3209, 3575, 3711
Zero-point energy: 5.937 eV
Entropy at 298.15 K (vibrations below 60 cm^-1 counted as 60): 459.8 J/(mol K)
Rotational constants (GHz): 1.188, 0.592, 0.490